**Computed geometry of FC(F)(F)c1ccc([C@@H]2CC[C@H]2[C@@H]2CO2)cc1, C13H13F3O (isolated molecules, Å, at the energy minimum)**

30
FC(F)(F)c1ccc([C@@H]2CC[C@H]2[C@@H]2CO2)cc1 C13H13F3O
C -0.26 -0.50 0.03
C 2.00 -1.49 0.99
C 1.23 -0.62 -0.04
C 2.58 1.55 -0.62
C -3.05 -0.28 0.14
H 3.66 -0.22 1.88
H 1.65 1.11 1.24
H 0.85 1.34 -1.96
H -0.56 -1.12 -1.99
O 2.95 1.00 -1.89
F -5.16 -0.93 -0.66
H 3.26 2.32 -0.27
H -3.02 -0.93 -1.90
F -4.90 1.14 -0.15
C 3.14 -0.45 0.95
H 1.49 -1.48 1.96
H 1.90 2.80 -2.32
C -1.04 -0.80 -1.08
C 1.79 1.84 -1.82
H 3.87 -0.70 0.18
C -2.43 -0.69 -1.04
H -0.32 0.13 2.09
H 1.54 -0.90 -1.04
H -2.77 0.33 2.18
C 2.12 0.57 0.41
H 2.22 -2.51 0.71
C -4.53 -0.11 0.18
C -0.90 -0.09 1.21
C -2.28 0.02 1.26
F -5.03 -0.34 1.40

Rotational constants (GHz): 1.099, 0.206, 0.193